Computed dissociation curves of CC(C=O)C=O and thiophene, c1ccsc1, C···S (isolated molecules, molecules kept rigid in the shapes that they have in contact, zero with the same shapes far apart, ±0.1 kcal/mol):

distance (Å)	interaction energy (kcal/mol)
3.43	-3.0
3.63	-4.9
3.83	-5.3
4.03	-5.0
4.23	-4.5
4.53	-3.6
4.83	-2.8
5.33	-1.8
5.83	-1.2
6.83	-0.5
7.83	-0.3
9.83	-0.1